Bond dissociation enthalpy by substituent (computed, isolated molecules, 298.15 K, from a machine-learned potential, ±0.6 kcal/mol)

substituent,molecule,product,bond dissociation enthalpy (kcal/mol)
amino,NCC(=O)c1cccc(N)c1,N[CH]C(=O)c1cccc(N)c1 + [H],75.9
ethynyl,C#CCC(=O)c1cccc(N)c1,C#C[CH]C(=O)c1cccc(N)c1 + [H],85.4
formyl,Nc1cccc(C(=O)CC=O)c1,Nc1cccc(C(=O)[CH]C=O)c1 + [H],89.7
cyano,N#CCC(=O)c1cccc(N)c1,N#C[CH]C(=O)c1cccc(N)c1 + [H],90.4
carbamoyl,NC(=O)CC(=O)c1cccc(N)c1,NC(=O)[CH]C(=O)c1cccc(N)c1 + [H],91.1
carboxy,Nc1cccc(C(=O)CC(=O)O)c1,Nc1cccc(C(=O)[CH]C(=O)O)c1 + [H],91.2
methyl,CCC(=O)c1cccc(N)c1,C[CH]C(=O)c1cccc(N)c1 + [H],91.6
ethyl,CCCC(=O)c1cccc(N)c1,CC[CH]C(=O)c1cccc(N)c1 + [H],92.1
methoxycarbonyl,COC(=O)CC(=O)c1cccc(N)c1,COC(=O)[CH]C(=O)c1cccc(N)c1 + [H],95.9
H,CC(=O)c1cccc(N)c1,[CH2]C(=O)c1cccc(N)c1 + [H],96.6
trifluoromethyl,Nc1cccc(C(=O)CC(F)(F)F)c1,Nc1cccc(C(=O)[CH]C(F)(F)F)c1 + [H],98.4
methylsulfonyl,CS(=O)(=O)CC(=O)c1cccc(N)c1,CS(=O)(=O)[CH]C(=O)c1cccc(N)c1 + [H],99.0

substituent,molecule,product,bond dissociation enthalpy (kcal/mol)
vinyl,C=CCC(N)(O)c1ccc(C#N)cc1,[CH2]C=C + N#Cc1ccc([C](N)O)cc1,58.2
methylthio,CSCC(N)(O)c1ccc(C#N)cc1,[CH2]SC + N#Cc1ccc([C](N)O)cc1,66.0
dimethylphosphino,CP(C)CC(N)(O)c1ccc(C#N)cc1,[CH2]P(C)C + N#Cc1ccc([C](N)O)cc1,68.1
tert-butyl,CC(C)(C)CC(N)(O)c1ccc(C#N)cc1,[CH2]C(C)(C)C + N#Cc1ccc([C](N)O)cc1,68.4
cyclopropyl,N#Cc1ccc(C(N)(O)CC2CC2)cc1,N#Cc1ccc([C](N)O)cc1 + [CH2]C1CC1,69.4
H,CC(N)(O)c1ccc(C#N)cc1,[CH3] + N#Cc1ccc([C](N)O)cc1,72.2
carbamoyl,N#Cc1ccc(C(N)(O)CC(N)=O)cc1,N#Cc1ccc([C](N)O)cc1 + [CH2]C(N)=O,72.7
methoxymethyl,COCCC(N)(O)c1ccc(C#N)cc1,[CH2]COC + N#Cc1ccc([C](N)O)cc1,75.6

substituent,molecule,product,bond dissociation enthalpy (kcal/mol)
tert-butyl,CC(CCC(F)(F)F)C(C)(C)C,[CH2]C(CCC(F)(F)F)C(C)(C)C + [H],99.9
bromo,CC(Br)CCC(F)(F)F,[CH2]C(Br)CCC(F)(F)F + [H],100.0
acetyl,CC(=O)C(C)CCC(F)(F)F,[CH2]C(CCC(F)(F)F)C(C)=O + [H],101.4
benzyl,CC(CCC(F)(F)F)Cc1ccccc1,[CH2]C(CCC(F)(F)F)Cc1ccccc1 + [H],101.7
phenyl,CC(CCC(F)(F)F)c1ccccc1,[CH2]C(CCC(F)(F)F)c1ccccc1 + [H],101.8
formyl,CC(C=O)CCC(F)(F)F,[CH2]C(C=O)CCC(F)(F)F + [H],101.8
methoxy,COC(C)CCC(F)(F)F,[CH2]C(CCC(F)(F)F)OC + [H],102.2
vinyl,C=CC(C)CCC(F)(F)F,[CH2]C(C=C)CCC(F)(F)F + [H],102.2
azidocarbonyl,CC(CCC(F)(F)F)C(=O)N=[N+]=[N-],[CH2]C(CCC(F)(F)F)C(=O)N=[N+]=[N-] + [H],102.2
hydroxy,CC(O)CCC(F)(F)F,[CH2]C(O)CCC(F)(F)F + [H],102.4
acetoxy,CC(=O)OC(C)CCC(F)(F)F,[CH2]C(CCC(F)(F)F)OC(C)=O + [H],103.1
nitro,CC(CCC(F)(F)F)[N+](=O)[O-],[CH2]C(CCC(F)(F)F)[N+](=O)[O-] + [H],103.2